## Effects of one substituent (computed, gas phase, 298.15 K, ±2 kJ/mol)

### Bond dissociation enthalpy

substituent: molecule, product, bond dissociation enthalpy (kJ/mol)
dimethylamino: CN(C)c1ccnc([N+](=O)[O-])c1, CN(C)c1[c]cnc([N+](=O)[O-])c1 + [H], 473
tert-butyl: CC(C)(C)c1ccnc([N+](=O)[O-])c1, CC(C)(C)c1[c]cnc([N+](=O)[O-])c1 + [H], 473
carbamoyl: NC(=O)c1ccnc([N+](=O)[O-])c1, NC(=O)c1[c]cnc([N+](=O)[O-])c1 + [H], 475
isopropyl: CC(C)c1ccnc([N+](=O)[O-])c1, CC(C)c1[c]cnc([N+](=O)[O-])c1 + [H], 476
vinyl: C=Cc1ccnc([N+](=O)[O-])c1, C=Cc1[c]cnc([N+](=O)[O-])c1 + [H], 476
aminomethyl: NCc1ccnc([N+](=O)[O-])c1, NCc1[c]cnc([N+](=O)[O-])c1 + [H], 479
benzyl: O=[N+]([O-])c1cc(Cc2ccccc2)ccn1, O=[N+]([O-])c1cc(Cc2ccccc2)[c]cn1 + [H], 479
mercapto: O=[N+]([O-])c1cc(S)ccn1, O=[N+]([O-])c1cc(S)[c]cn1 + [H], 480
acetamido: CC(=O)Nc1ccnc([N+](=O)[O-])c1, CC(=O)Nc1[c]cnc([N+](=O)[O-])c1 + [H], 480
amino: Nc1ccnc([N+](=O)[O-])c1, Nc1[c]cnc([N+](=O)[O-])c1 + [H], 480
carboxy: O=C(O)c1ccnc([N+](=O)[O-])c1, O=C(O)c1[c]cnc([N+](=O)[O-])c1 + [H], 485
fluoro: O=[N+]([O-])c1cc(F)ccn1, O=[N+]([O-])c1cc(F)[c]cn1 + [H], 489

### Hydrolysis of the C(=O)-O bond with O

substituent: molecule, product, reaction enthalpy (kJ/mol)
bromo: CCC(N)C(=O)OCBr, CCC(N)C(=O)O + OCBr, 5
acetyl: CCC(N)C(=O)OCC(C)=O, CC(=O)CO + CCC(N)C(=O)O, 6
carbamoyl: CCC(N)C(=O)OCC(N)=O, CCC(N)C(=O)O + NC(=O)CO, 6
cyano: CCC(N)C(=O)OCC#N, CCC(N)C(=O)O + N#CCO, 11
methylthio: CCC(N)C(=O)OCSC, CCC(N)C(=O)O + CSCO, 11
aminomethyl: CCC(N)C(=O)OCCN, CCC(N)C(=O)O + NCCO, 12
ethynyl: C#CCOC(=O)C(N)CC, C#CCO + CCC(N)C(=O)O, 13
mercapto: CCC(N)C(=O)OCS, CCC(N)C(=O)O + OCS, 14
dimethylamino: CCC(N)C(=O)OCN(C)C, CCC(N)C(=O)O + CN(C)CO, 18
tert-butyl: CCC(N)C(=O)OCC(C)(C)C, CC(C)(C)CO + CCC(N)C(=O)O, 22
isopropyl: CCC(N)C(=O)OCC(C)C, CC(C)CO + CCC(N)C(=O)O, 22
amino: CCC(N)C(=O)OCN, CCC(N)C(=O)O + NCO, 23

### Proton affinity

substituent: molecule, product, proton affinity (kJ/mol)
nitro: CC(C)(C)c1cc([N+](=O)[O-])on1, CC(C)(C)c1cc([N+](=O)[O-])o[nH+]1, 829
cyano: CC(C)(C)c1cc(C#N)on1, CC(C)(C)c1cc(C#N)o[nH+]1, 837
formyl: CC(C)(C)c1cc(C=O)on1, CC(C)(C)c1cc(C=O)o[nH+]1, 862
methylsulfinyl: CS(=O)c1cc(C(C)(C)C)no1, CS(=O)c1cc(C(C)(C)C)[nH+]o1, 874
ethynyl: C#Cc1cc(C(C)(C)C)no1, C#Cc1cc(C(C)(C)C)[nH+]o1, 889
H: CC(C)(C)c1ccon1, CC(C)(C)c1cco[nH+]1, 891
hydroxy: CC(C)(C)c1cc(O)on1, CC(C)(C)c1cc(O)o[nH+]1, 902
hydroxymethyl: CC(C)(C)c1cc(CO)on1, CC(C)(C)c1cc(CO)o[nH+]1, 907
aminomethyl: CC(C)(C)c1cc(CN)on1, CC(C)(C)c1cc(CN)o[nH+]1, 915
methoxy: COc1cc(C(C)(C)C)no1, COc1cc(C(C)(C)C)[nH+]o1, 917
phenyl: CC(C)(C)c1cc(-c2ccccc2)on1, CC(C)(C)c1cc(-c2ccccc2)o[nH+]1, 918
dimethylamino: CN(C)c1cc(C(C)(C)C)no1, CN(C)c1cc(C(C)(C)C)[nH+]o1, 953